# Bond lengths and angles of N#C[C@H](CO)O[C@](C#N)(OC(F)(F)F)c1nnon1 (computed, isolated molecules, atoms numbered as in the SMILES, hydrogens last)

bond: length (Å)
N1#C2: 1.155
C2-C3: 1.468
C3-C4: 1.522
C4-O5: 1.406
C3-O6: 1.435
O6-C7: 1.387
C7-C8: 1.479
C8#N9: 1.154
C7-O10: 1.414
O10-C11: 1.367
C11-F12: 1.322
C11-F13: 1.330
C11-F14: 1.312
C7-C15: 1.511
C15:N16: 1.376
N16:N17: 1.253
N17:O18: 1.395
O18:N19: 1.350
N19:C15: 1.295

angle: value (degrees)
N1-C2-C3: 177.2
C2-C3-C4: 111.5
C2-C3-O6: 109.6
C4-C3-O6: 106.8
C3-C4-O5: 109.8
C3-O6-C7: 115.4
O6-C7-C8: 105.4
O6-C7-O10: 107.5
O6-C7-C15: 110.4
C8-C7-O10: 113.8
C8-C7-C15: 109.8
O10-C7-C15: 109.9
C7-C8-N9: 178.3
C7-O10-C11: 120.2